Geometry and vibrations (computed, gas phase, Å, at the energy minimum):

**CC/N=C/CCl, C4H8ClN**

14
C4H8ClN
C -0.602 0.067 -2.153
C 0.566 0.268 -1.203
N 0.342 -0.494 0.015
C 0.293 0.151 1.103
C 0.062 -0.567 2.391
Cl -1.340 0.152 3.237
H -0.754 -0.994 -2.341
H -0.416 0.568 -3.101
H -1.517 0.470 -1.722
H 0.713 1.333 -0.990
H 1.481 -0.113 -1.659
H 0.411 1.238 1.156
H 0.910 -0.466 3.063
H -0.152 -1.613 2.203

Vibrational wavenumbers, cm⁻¹: 46, 125, 139, 214, 265, 376, 451, 522, 751, 816, 857, 931, 986, 1066, 1110, 1128, 1170, 1218, 1280, 1297, 1368, 1396, 1416, 1480, 1498, 1500, 1518, 1725, 2989, 3030, 3048, 3076, 3093, 3128, 3135, 3173
Zero-point energy: 3.182 eV
Entropy at 298.15 K (vibrations below 60 cm^-1 counted as 60): 358.0 J/(mol K)
Rotational constants (GHz): 8.138, 1.058, 0.988

**F[C@H]1C[C@@H](Cc2ccccc2)CO1, C11H13FO**

26
C11H13FO
F 1.498 2.395 0.835
C 2.227 1.306 1.322
C 1.340 0.083 1.338
C 1.483 -0.444 -0.093
C 0.489 0.175 -1.086
C -0.944 -0.106 -0.728
C -1.506 -1.358 -0.981
C -2.817 -1.638 -0.617
C -3.590 -0.664 0.008
C -3.042 0.587 0.263
C -1.727 0.862 -0.101
C 2.926 -0.049 -0.416
O 3.273 1.031 0.471
H 2.625 1.628 2.281
H 1.750 -0.633 2.050
H 0.318 0.318 1.624
H 1.369 -1.528 -0.114
H 0.704 -0.232 -2.076
H 0.653 1.251 -1.133
H -0.913 -2.117 -1.477
H -3.238 -2.612 -0.825
H -4.611 -0.878 0.287
H -3.637 1.352 0.743
H -1.301 1.837 0.099
H 3.044 0.297 -1.442
H 3.627 -0.862 -0.231

Vibrational wavenumbers, cm⁻¹: 31, 42, 73, 97, 141, 241, 285, 347, 372, 411, 424, 489, 503, 590, 629, 712, 737, 757, 803, 828, 839, 863, 872, 915, 933, 956, 975, 990, 1000, 1006, 1019, 1024, 1051, 1084, 1104, 1133, 1164, 1172, 1191, 1199, 1216, 1236, 1258, 1285, 1336, 1338, 1339, 1362, 1365, 1392, 1393, 1419, 1486, 1488, 1498, 1532, 1534, 1632, 1654, 3042, 3054, 3067, 3077, 3104, 3107, 3124, 3141, 3164, 3173, 3186, 3194, 3207
Zero-point energy: 5.976 eV
Entropy at 298.15 K (vibrations below 60 cm^-1 counted as 60): 439.2 J/(mol K)
Rotational constants (GHz): 1.868, 0.462, 0.408

**O=C(Cc1ccc([N+](=O)[O-])cc1)O/N=C/Br, C9H7BrN2O4**

23
C9H7BrN2O4
O 2.100 -2.925 0.308
C 1.798 -1.877 0.796
C 2.069 -0.525 0.180
C 0.817 0.027 -0.460
C 0.236 -0.651 -1.533
C -0.913 -0.164 -2.139
C -1.469 1.009 -1.652
N -2.687 1.532 -2.284
O -3.137 0.917 -3.239
O -3.176 2.549 -1.816
C -0.917 1.706 -0.589
C 0.232 1.203 0.006
O 1.111 -1.923 1.988
N 0.810 -0.648 2.511
C 0.054 -0.791 3.518
Br -0.503 0.742 4.418
H 2.832 -0.700 -0.575
H 2.447 0.166 0.927
H 0.684 -1.568 -1.892
H -1.378 -0.672 -2.969
H -1.385 2.614 -0.244
H 0.672 1.722 0.845
H -0.299 -1.741 3.897

Vibrational wavenumbers, cm⁻¹: 13, 29, 55, 60, 81, 93, 111, 148, 209, 278, 280, 288, 324, 370, 401, 418, 490, 510, 529, 574, 622, 641, 692, 729, 753, 798, 835, 853, 869, 878, 903, 908, 959, 988, 993, 1000, 1037, 1119, 1134, 1146, 1199, 1222, 1262, 1291, 1320, 1340, 1352, 1387, 1450, 1478, 1535, 1587, 1628, 1650, 1656, 1837, 3092, 3157, 3184, 3188, 3200, 3236, 3236
Zero-point energy: 4.253 eV
Entropy at 298.15 K (vibrations below 60 cm^-1 counted as 60): 524.1 J/(mol K)
Rotational constants (GHz): 0.482, 0.223, 0.162